Bonds broken and formed (calculated, isolated molecules, 298.15 K, bond dissociation enthalpies in kcal/mol, from a machine-learned potential, ±0.5 kcal/mol)

C=CC(N=C=O)C(=C)C + ClCl (chlorine) → C=C(C)C(Cl)N=C=O + C=CCl (vinyl chloride)
Broken: C-C in C=CC(N=C=O)C(=C)C 82.1, Cl-Cl in ClCl (chlorine) 57.8
Formed: C-Cl in C=C(C)C(Cl)N=C=O 65.5, C-Cl in C=CCl (vinyl chloride) 94.6
ΔH = 139.9 - 160.1 = -20.2 kcal/mol

C#CCCCN + F (hydrogen fluoride) → NCCCF + C#C (acetylene)
Broken: C-C in C#CCCCN 125.6, F-H in F (hydrogen fluoride) 136.3
Formed: C-F in NCCCF 113.5, C-H in C#C (acetylene) 133.2
ΔH = 261.9 - 246.7 = 15.2 kcal/mol

OCc1cnc(F)cn1 + ClCl (chlorine) → Cl (hydrogen chloride) + OCc1ncc(F)nc1Cl
Broken: H-C in OCc1cnc(F)cn1 108.5, Cl-Cl in ClCl (chlorine) 57.8
Formed: H-Cl in Cl (hydrogen chloride) 103.0, C-Cl in OCc1ncc(F)nc1Cl 93.1
ΔH = 166.3 - 196.1 = -29.8 kcal/mol